**Computed heats of reaction (isolated molecules, 298.15 K, ±3 kJ/mol)**

reaction: type, ΔH (kJ/mol), ΔG (kJ/mol)
- FC(F)n1cccc1 + ClCl ⇌ FC(F)(Cl)n1cccc1 + Cl: chlorination of a saturated carbon, -116.6, -113.1
- FC(F)n1cccc1 + ClCl ⇌ FC(F)n1ccc(Cl)c1 + Cl: chlorination of the aromatic ring, -111.6, -109.8
- FC(F)n1cccc1 + ClCl ⇌ FC(F)n1cccc1Cl + Cl: chlorination of the aromatic ring, -114.4, -112.5
- FC(F)n1cccc1 + O[N+](=O)[O-] ⇌ O=[N+]([O-])c1ccn(C(F)F)c1 + O: nitration of the aromatic ring with nitric acid, -122.0, -116.1
- FCn1cccc1 + O[N+](=O)[O-] ⇌ O=[N+]([O-])c1ccn(CF)c1 + O: nitration of the aromatic ring with nitric acid, -124.8, -119.6
- FCn1cccc1 + ClCl ⇌ FCn1ccc(Cl)c1 + Cl: chlorination of the aromatic ring, -112.7, -111.2
- FCn1cccc1 + O[N+](=O)[O-] ⇌ O=[N+]([O-])c1cccn1CF + O: nitration of the aromatic ring with nitric acid, -108.1, -100.7
- FCn1cccc1 + ClCl ⇌ FCn1cccc1Cl + Cl: chlorination of the aromatic ring, -111.6, -109.6
- Fn1cccc1 + O[N+](=O)[O-] ⇌ O=[N+]([O-])c1ccn(F)c1 + O: nitration of the aromatic ring with nitric acid, -122.3, -117.8
- Fn1cccc1 + ClCl ⇌ Fn1ccc(Cl)c1 + Cl: chlorination of the aromatic ring, -109.1, -109.8
- Fn1cccc1 + ClCl ⇌ Fn1cccc1Cl + Cl: chlorination of the aromatic ring, -100.7, -102.3
- Fn1cccc1 + O[N+](=O)[O-] ⇌ O=[N+]([O-])c1cccn1F + O: nitration of the aromatic ring with nitric acid, -93.2, -89.8
- N#CCn1cccc1 + ClCl ⇌ N#CCn1cccc1Cl + Cl: chlorination of the aromatic ring, -112.9, -110.1
- N#CCn1cccc1 + ClCl ⇌ N#CCn1ccc(Cl)c1 + Cl: chlorination of the aromatic ring, -111.5, -109.5
- N#CCn1cccc1 + ClCl ⇌ N#CC(Cl)n1cccc1 + Cl: chlorination of a saturated carbon, -102.8, -100.1
- N#CCn1cccc1 + O[N+](=O)[O-] ⇌ N#CCn1cccc1[N+](=O)[O-] + O: nitration of the aromatic ring with nitric acid, -117.9, -109.8